## Computed isomers of C4H6BrNO3 (gas phase, 298.15 K, ±0.8 kJ/mol)

isomer              relative enthalpy (kJ/mol)
CC(=O)OC/C(Br)=N/O  0
CC(=O)OC/C(Br)=N\O  12